Calculated positions (Å) and forces (eV/Å, ±0.009), distorted molecules. Atoms in the order of the SMILES, hydrogens last

O=CC[C@@H](Br)C(F)(F)F:

Energy above the relaxed shape: 3.610 eV

13
positions, forces
O -0.968 2.185 -0.945 -0.688 0.807 -0.212
C -1.566 1.399 -0.292 -0.716 -3.099 2.069
C -0.764 -0.040 0.183 -3.487 5.974 -1.274
C 0.627 0.179 0.048 2.157 -1.985 -2.426
Br 1.538 1.070 1.520 -0.721 0.149 -0.404
C 1.198 -1.312 -0.019 5.033 12.650 -12.337
F 1.056 -1.868 0.932 -3.233 -10.056 13.643
F 0.889 -1.940 -1.159 -0.115 -0.290 0.415
F 2.570 -0.964 -0.053 0.422 -1.497 -1.283
H -2.742 1.372 0.099 2.473 0.687 -1.189
H -1.292 -0.307 1.003 -0.520 -0.720 3.507
H -1.241 -0.614 -0.509 -0.406 -2.121 -2.656
H 0.855 0.661 -0.986 -0.200 -0.501 2.146

Bond to hydrogen, length, relaxed length, force on H away from its neighbour:
C2–H10 1.240 1.102 -2.736
C3–H11 1.011 1.091 3.306
C3–H12 1.018 1.096 3.192
C4–H13 1.163 1.086 -2.154

OCC(CO)[C@@H]1CO1:

Energy above the relaxed shape: 1.020 eV

18
positions, forces
O -0.973 -0.434 1.885 1.894 -0.320 -1.059
C -1.233 0.548 0.911 -0.403 -0.481 -0.395
C -0.163 0.542 -0.079 3.858 -3.966 0.478
C 1.230 0.738 0.524 2.807 2.023 1.667
O 1.839 -0.341 1.320 -2.949 0.278 0.220
C -0.062 -0.798 -0.886 -1.721 1.985 2.903
C 0.202 -0.788 -2.260 0.849 -2.245 -1.662
O -1.157 -0.813 -1.834 0.105 -1.275 -0.059
H -1.691 -0.428 2.452 -1.881 -0.225 1.777
H -1.237 1.516 1.355 -0.487 0.882 0.437
H -2.130 0.307 0.360 -0.699 0.225 0.162
H -0.252 1.285 -0.761 -0.672 2.357 -2.062
H 1.269 1.688 1.232 -0.395 -1.537 -1.403
H 2.056 0.931 -0.234 -1.430 -0.164 0.495
H 1.069 -0.566 1.923 1.536 0.034 -0.758
H 0.105 -1.652 -0.246 -0.168 -0.337 -0.335
H 0.664 -1.697 -2.749 -0.943 0.928 0.572
H 0.447 0.098 -2.725 0.699 1.839 -0.976

Bond to hydrogen, length, relaxed length, force on H away from its neighbour:
O1–H9 0.915 0.959 2.576
C2–H10 1.065 1.094 0.986
C2–H11 1.080 1.091 0.448
C3–H12 1.012 1.094 3.178
C4–H13 1.185 1.096 -2.083
C4–H14 1.138 1.089 -1.396
O5–H15 1.004 0.962 -1.642
C6–H16 1.080 1.082 0.042
C7–H17 1.131 1.083 -1.379
C7–H18 1.030 1.083 2.188